Effects of one substituent, computed (isolated molecules, 298.15 K, ±0.6 kcal/mol):

Bond dissociation enthalpy

substituent: molecule, product, bond dissociation enthalpy (kcal/mol)
phenyl: C#CCCc1ccccc1, C#C[CH2] + [CH2]c1ccccc1, 66.6
cyanomethyl: C#CCCCC#N, C#C[CH2] + [CH2]CC#N, 80.3
fluoro: C#CCCF, C#C[CH2] + [CH2]F, 80.7
4-methylphenyl: C#CCCc1ccc(C)cc1, C#C[CH2] + [CH2]c1ccc(C)cc1, 66.4
4-cyanophenyl: C#CCCc1ccc(C#N)cc1, C#C[CH2] + [CH2]c1ccc(C#N)cc1, 65.9
cyano: C#CCCC#N, C#C[CH2] + [CH2]C#N, 71.4
isopropyl: C#CCCC(C)C, C#C[CH2] + [CH2]C(C)C, 78.6
acetyl: C#CCCC(C)=O, C#C[CH2] + [CH2]C(C)=O, 73.4

substituent: molecule, product, bond dissociation enthalpy (kcal/mol)
dimethylamino: CN(C)CC(=O)C(=O)Cc1ccc(Cl)cc1, CN(C)CC(=O)[C]=O + [CH2]c1ccc(Cl)cc1, 68.5
cyclopropyl: O=C(Cc1ccc(Cl)cc1)C(=O)CC1CC1, O=[C]C(=O)CC1CC1 + [CH2]c1ccc(Cl)cc1, 72.3
nitro: O=C(Cc1ccc(Cl)cc1)C(=O)C[N+](=O)[O-], O=[C]C(=O)C[N+](=O)[O-] + [CH2]c1ccc(Cl)cc1, 71.2
H: CC(=O)C(=O)Cc1ccc(Cl)cc1, CC(=O)[C]=O + [CH2]c1ccc(Cl)cc1, 71.5
carboxy: O=C(O)CC(=O)C(=O)Cc1ccc(Cl)cc1, O=[C]C(=O)CC(=O)O + [CH2]c1ccc(Cl)cc1, 70.9
tert-butyl: CC(C)(C)CC(=O)C(=O)Cc1ccc(Cl)cc1, CC(C)(C)CC(=O)[C]=O + [CH2]c1ccc(Cl)cc1, 72.3

Deprotonation enthalpy

substituent: molecule, product, deprotonation enthalpy (kcal/mol)
nitro: O=Cc1cccc(S(=O)(=O)NC[N+](=O)[O-])c1, O=Cc1cccc(S(=O)(=O)N[CH-][N+](=O)[O-])c1, 333.4
acetyl: CC(=O)CNS(=O)(=O)c1cccc(C=O)c1, CC(=O)[CH-]NS(=O)(=O)c1cccc(C=O)c1, 338.4
methoxycarbonyl: COC(=O)CNS(=O)(=O)c1cccc(C=O)c1, COC(=O)[CH-]NS(=O)(=O)c1cccc(C=O)c1, 346.4
carbamoyl: NC(=O)CNS(=O)(=O)c1cccc(C=O)c1, NC(=O)[CH-]NS(=O)(=O)c1cccc(C=O)c1, 347.5
formyl: O=CCNS(=O)(=O)c1cccc(C=O)c1, O=C[CH-]NS(=O)(=O)c1cccc(C=O)c1, 334.1
cyano: N#CCNS(=O)(=O)c1cccc(C=O)c1, N#C[CH-]NS(=O)(=O)c1cccc(C=O)c1, 347.0
methylsulfonyl: CS(=O)(=O)CNS(=O)(=O)c1cccc(C=O)c1, CS(=O)(=O)[CH-]NS(=O)(=O)c1cccc(C=O)c1, 346.6
carboxy: O=Cc1cccc(S(=O)(=O)NCC(=O)O)c1, O=Cc1cccc(S(=O)(=O)N[CH-]C(=O)O)c1, 341.5